Computed enthalpies of homolysis of CSC1CCN(C(F)(F)F)C1 (gas phase, 298.15 K, machine-learned potential, ±2 kJ/mol)

bond: radicals formed; enthalpy of homolysis (kJ/mol)
- C-F: CSC1CCN([C](F)F)C1 + [F]; 522
- C-H: CSC1[CH]CN(C(F)(F)F)C1 + [H]; 410
- C-N: CSC1CC[N]C1 + F[C](F)F; 395
- C-H: [CH2]SC1CCN(C(F)(F)F)C1 + [H]; 394
- C-H: CSC1C[CH]N(C(F)(F)F)C1 + [H]; 394
- C-H: CSC1[CH]N(C(F)(F)F)CC1 + [H]; 388
- C-H: CS[C]1CCN(C(F)(F)F)C1 + [H]; 382
- C-S: [CH3] + FC(F)(F)N1CCC([S])C1; 311
- C-S: C[S] + FC(F)(F)N1C[CH]CC1; 294